## Vibrations of CO[C@H](F)[C@@H](C#N)c1cc(C)sc1N, C9H11FN2OS, computed (isolated molecules, harmonic)

Frequencies (harmonic, cm-1): 44, 59, 76, 102, 110, 121, 124, 165, 174, 220, 241, 263, 288, 298, 321, 339, 406, 452, 472, 509, 511, 542, 604, 658, 676, 701, 726, 776, 846, 918, 993, 1012, 1026, 1065, 1066, 1111, 1145, 1180, 1188, 1196, 1238, 1238, 1283, 1301, 1328, 1377, 1411, 1424, 1426, 1488, 1488, 1501, 1504, 1520, 1569, 1630, 1648, 2301, 3036, 3039, 3040, 3057, 3105, 3118, 3129, 3166, 3201, 3535, 3647
Zero-point energy: 505.3 kJ/mol
Entropy at 298.15 K (vibrations below 60 cm^-1 counted as 60): 515.2 J/(mol K)
Rotational constants (GHz): 0.873, 0.433, 0.342